# Bonds broken and formed (computed, isolated molecules, 298.15 K, bond dissociation enthalpies in kcal/mol, machine-learned potential, ±0.5 kcal/mol)

O=CC1CCCC(Cl)N1 + hydrogen sulfide, S -> SC1CCCC(Cl)N1 + formaldehyde, C=O: ΔH 10.3 kcal/mol
  broken: C-C in O=CC1CCCC(Cl)N1 77.9, S-H in hydrogen sulfide, S 90.9
  formed: C-S in SC1CCCC(Cl)N1 70.4, C-H in formaldehyde, C=O 88.1